**Proton affinities (calculated, gas phase, 298.15 K, ±2 kJ/mol)**

**N#Cc1ccc(S)nc1**

{"ion_formed": "N#Cc1ccc(S)[nH+]c1", "atom": "N", "proton_affinity_kj_per_mol": 867.8}
{"ion_formed": "[NH+]#Cc1ccc(S)nc1", "atom": "N", "proton_affinity_kj_per_mol": 804.0}
{"ion_formed": "N#Cc1ccc([SH2+])nc1", "atom": "S", "proton_affinity_kj_per_mol": 738.1}

**N#Cc1ccc([N+](=O)[O-])cn1**

{"ion_formed": "N#Cc1ccc([N+](=O)[O-])c[nH+]1", "atom": "N", "proton_affinity_kj_per_mol": 819.2}
{"ion_formed": "[NH+]#Cc1ccc([N+](=O)[O-])cn1", "atom": "N", "proton_affinity_kj_per_mol": 761.7}

**N#Cc1ccc([N+](=O)[O-])nc1**

{"ion_formed": "N#Cc1ccc([N+](=O)[O-])[nH+]c1", "atom": "N", "proton_affinity_kj_per_mol": 822.4}
{"ion_formed": "[NH+]#Cc1ccc([N+](=O)[O-])nc1", "atom": "N", "proton_affinity_kj_per_mol": 750.5}

**NC(=O)c1ccc(-c2ccccc2)cn1**

{"ion_formed": "NC(=O)c1ccc(-c2ccccc2)c[nH+]1", "atom": "N", "proton_affinity_kj_per_mol": 937.9}
{"ion_formed": "NC(=[OH+])c1ccc(-c2ccccc2)cn1", "atom": "O", "proton_affinity_kj_per_mol": 911.6}

**NC(=O)c1ccc(Br)cn1**

{"ion_formed": "NC(=O)c1ccc(Br)c[nH+]1", "atom": "N", "proton_affinity_kj_per_mol": 901.5}
{"ion_formed": "NC(=[OH+])c1ccc(Br)cn1", "atom": "O", "proton_affinity_kj_per_mol": 884.8}

**NC(=O)c1ccc(C(=O)O)cn1**

{"ion_formed": "NC(=O)c1ccc(C(=O)O)c[nH+]1", "atom": "N", "proton_affinity_kj_per_mol": 904.1}
{"ion_formed": "NC(=[OH+])c1ccc(C(=O)O)cn1", "atom": "O", "proton_affinity_kj_per_mol": 880.9}
{"ion_formed": "NC(=O)c1ccc(C(O)=[OH+])cn1", "atom": "O", "proton_affinity_kj_per_mol": 788.5}